Bond lengths and angles, computed (isolated molecules, atoms numbered as in the SMILES, hydrogens last):

C=CCC(=O)/C=C/CC(C)(C)C

bond: length (Å)
- C1=C2: 1.332
- C2-C3: 1.501
- C3-C4: 1.522
- C4=O5: 1.217
- C4-C6: 1.476
- C6=C7: 1.338
- C7-C8: 1.492
- C8-C9: 1.543
- C9-C10: 1.526
- C9-C11: 1.528
- C9-C12: 1.526

angle: value (degrees)
- C1-C2-C3: 124.5
- C2-C3-C4: 110.4
- C3-C4-O5: 120.1
- C3-C4-C6: 119.8
- O5-C4-C6: 120.1
- C4-C6-C7: 124.6
- C6-C7-C8: 124.4
- C7-C8-C9: 114.1
- C8-C9-C10: 107.8
- C8-C9-C11: 110.6
- C8-C9-C12: 110.1
- C10-C9-C11: 109.3
- C10-C9-C12: 109.5
- C11-C9-C12: 109.6

C=CCC(=O)/C=C/CC(C)=O

bond: length (Å)
- C1=C2: 1.331
- C2-C3: 1.502
- C3-C4: 1.520
- C4=O5: 1.217
- C4-C6: 1.478
- C6=C7: 1.336
- C7-C8: 1.491
- C8-C9: 1.520
- C9-C10: 1.505
- C9=O11: 1.210

angle: value (degrees)
- C1-C2-C3: 124.3
- C2-C3-C4: 110.7
- C3-C4-O5: 120.4
- C3-C4-C6: 119.8
- O5-C4-C6: 119.8
- C4-C6-C7: 124.5
- C6-C7-C8: 123.6
- C7-C8-C9: 112.8
- C8-C9-C10: 116.0
- C8-C9-O11: 121.7
- C10-C9-O11: 122.3

C=CCC(=O)/C=C\CC(C)=O

bond: length (Å)
- C1=C2: 1.333
- C2-C3: 1.506
- C3-C4: 1.509
- C4=O5: 1.219
- C4-C6: 1.480
- C6=C7: 1.340
- C7-C8: 1.496
- C8-C9: 1.525
- C9-C10: 1.502
- C9=O11: 1.209

angle: value (degrees)
- C1-C2-C3: 125.3
- C2-C3-C4: 112.4
- C3-C4-O5: 121.2
- C3-C4-C6: 116.3
- O5-C4-C6: 122.6
- C4-C6-C7: 124.2
- C6-C7-C8: 125.3
- C7-C8-C9: 113.8
- C8-C9-C10: 115.3
- C8-C9-O11: 122.2
- C10-C9-O11: 122.5

C=CCC(=O)/C=C\CC(C)C

bond: length (Å)
- C1=C2: 1.331
- C2-C3: 1.492
- C3-C4: 1.519
- C4=O5: 1.216
- C4-C6: 1.481
- C6=C7: 1.342
- C7-C8: 1.496
- C8-C9: 1.536
- C9-C10: 1.522
- C9-C11: 1.523

angle: value (degrees)
- C1-C2-C3: 123.6
- C2-C3-C4: 113.6
- C3-C4-O5: 121.7
- C3-C4-C6: 114.9
- O5-C4-C6: 123.4
- C4-C6-C7: 125.3
- C6-C7-C8: 126.8
- C7-C8-C9: 112.6
- C8-C9-C10: 109.7
- C8-C9-C11: 111.5
- C10-C9-C11: 110.9